## Isomers (calculated, gas phase, 298.15 K)

### C7H12F3NO (±0.5 kcal/mol)

| isomer | enthalpy above the lowest of these (kcal/mol) |
| --- | --- |
| OC[C@@H]1CCC[C@H](C(F)(F)F)N1 | 0.0 |
| OCN1CCC(C(F)(F)F)CC1 | 1.9 |
| CC(C)COC(=N)CC(F)(F)F | 2.4 |
| CO[C@@H]1CCC[C@@H](C(F)(F)F)N1 | 7.1 |

### C8H12O (±0.19 kcal/mol)

| isomer | enthalpy above the lowest of these (kcal/mol) |
| --- | --- |
| C=C/C=C/[C@@H](C=O)CC | 0.0 |
| C=C/C=C\[C@@H](C=O)CC | 1.2 |

### C11H11ClF2N2O2 (±0.3 kcal/mol)

| isomer | enthalpy above the lowest of these (kcal/mol) |
| --- | --- |
| O=C(O)[C@@H]1c2cnccc2C[C@@H](Cl)N[C@@H]1C(F)F | 0.6 |
| O=C(O)[C@@H]1c2cnccc2C[C@H](Cl)N[C@@H]1C(F)F | 2.2 |
| O=C(O)[C@@H]1c2cnccc2C[C@H](Cl)N[C@H]1C(F)F | 0.0 |
| O=C(O)[C@@H]1c2cnccc2C[C@@H](Cl)N[C@H]1C(F)F | 1.7 |

### C10H11N3O5 (±0.3 kcal/mol)

| isomer | enthalpy above the lowest of these (kcal/mol) |
| --- | --- |
| COC(=O)[C@@H]1CO[C@H](C(=O)Oc2cncnn2)C1 | 0.0 |
| COC(=O)[C@@H]1CO[C@@H](C(=O)Oc2cncnn2)C1 | 2.2 |

### C13H18N2O (±0.3 kcal/mol)

| isomer | enthalpy above the lowest of these (kcal/mol) |
| --- | --- |
| C=C[C@@H](CN)OC/C=C\c1ccc(N)cc1 | 1.6 |
| C=C[C@@H](CN)OC/C=C/c1ccc(N)cc1 | 0.0 |

### C8H10BrNS (±0.2 kcal/mol)

| isomer | enthalpy above the lowest of these (kcal/mol) |
| --- | --- |
| CN(/C=C\Br)Cc1cccs1 | 2.8 |
| CN(/C=C/Br)Cc1cccs1 | 0.0 |

### C13H12 (±0.6 kcal/mol)

| isomer | enthalpy above the lowest of these (kcal/mol) |
| --- | --- |
| CC#CC=C=CCc1ccccc1 | 85.5 |
| C#CC(=C)/C=C/Cc1ccccc1 | 72.9 |
| C#CCc1cccc(/C=C/C=C)c1 | 72.8 |
| C#CC/C=C/c1cccc(C=C)c1 | 74.5 |
| C1=CC=CC(c2ccccc2)C=C1 | 44.9 |
| CC#C[C@@H]1C=C(c2ccccc2)C1 | 78.0 |
| CC#CC1=C[C@@H]1Cc1ccccc1 | 102.4 |
| C=C(C)c1cccc2ccccc12 (1-isopropenylnaphthalene) | 15.6 |
| C#CCCC#Cc1ccc(C)cc1 | 84.9 |
| c1ccc2c3c(ccc2c1)CCC3 | 0.0 |
| C#CCC#CCCc1ccccc1 | 91.4 |
| Cc1ccc(-c2ccccc2)cc1 ((4-methylphenyl)benzene) | 5.6 |

### C7H17NO2S (±0.5 kcal/mol)

| isomer | enthalpy above the lowest of these (kcal/mol) |
| --- | --- |
| CS(=O)(=O)CCCCCCN | 10.3 |
| CC(C)(C)CNCS(C)(=O)=O | 10.3 |
| CCS(=O)(=O)NCC(C)(C)C | 0.0 |
| CCCNS(=O)(=O)CC(C)C | 3.6 |